Calculated proton affinities of SCSCCc1ccccc1 (gas phase, 298.15 K, ±0.5 kcal/mol)

ion formed          atom  proton affinity (kcal/mol)
SC[SH+]CCc1ccccc1   S     203.7
[SH2+]CSCCc1ccccc1  S     199.4